Conformers, calculated (gas phase, atoms numbered as in the SMILES, hydrogens last, machine-learned potential, ±0.1 kcal/mol)

C=CCC(=O)N(C)CC(=O)OC

conformer	shape	energy above the lowest (kcal/mol)
1	C1-C2-C3-C4 -1°; C2-C3-C4-O5 99°; C3-C4-N6-C7 17°; C4-N6-C8-C9 -79°; N6-C8-C9-O10 -11°	0.00
2	C1-C2-C3-C4 -130°; C2-C3-C4-O5 -101°; C3-C4-N6-C7 16°; C4-N6-C8-C9 -78°; N6-C8-C9-O10 -8°	0.56
3	C1-C2-C3-C4 -131°; C2-C3-C4-O5 -6°; C3-C4-N6-C7 17°; C4-N6-C8-C9 -75°; N6-C8-C9-O10 -9°	0.69
4	C1-C2-C3-C4 -130°; C2-C3-C4-O5 0°; C3-C4-N6-C7 -16°; C4-N6-C8-C9 77°; N6-C8-C9-O10 8°	0.86
5	C1-C2-C3-C4 -131°; C2-C3-C4-O5 -103°; C3-C4-N6-C7 -175°; C4-N6-C8-C9 -86°; N6-C8-C9-O10 -3°	1.10

CSC[C@H](CO)c1ccc([N+](=O)[O-])cc1

conformer	shape	energy above the lowest (kcal/mol)
1	C1-S2-C3-C4 -65°; S2-C3-C4-C5 -57°; C3-C4-C5-O6 79°; C4-C5-O6-H24 -64°; C3-C4-C7-C8 65°	0.00
2	C1-S2-C3-C4 -75°; S2-C3-C4-C5 -72°; C3-C4-C5-O6 -63°; C4-C5-O6-H24 -73°; C3-C4-C7-C8 -140°	0.75
3	C1-S2-C3-C4 93°; S2-C3-C4-C5 67°; C3-C4-C5-O6 64°; C4-C5-O6-H24 -172°; C3-C4-C7-C8 95°	0.82
4	C1-S2-C3-C4 60°; S2-C3-C4-C5 176°; C3-C4-C5-O6 -63°; C4-C5-O6-H24 -71°; C3-C4-C7-C8 41°	0.96
5	C1-S2-C3-C4 178°; S2-C3-C4-C5 -174°; C3-C4-C5-O6 175°; C4-C5-O6-H24 63°; C3-C4-C7-C8 -123°	1.23

C#CC(C#C)NC(=O)c1ccccc1

conformer	shape	energy above the lowest (kcal/mol)
1	C2-C3-N6-C7 149°; C3-N6-C7-O8 -7°; N6-C7-C9-C10 -157°	0.00
2	C2-C3-N6-C7 -60°; C3-N6-C7-O8 -7°; N6-C7-C9-C10 -156°	3.66
3	C2-C3-N6-C7 111°; C3-N6-C7-O8 -154°; N6-C7-C9-C10 -144°	3.94

CCc1cccc(NC(=O)CC(C)=O)c1

conformer	shape	energy above the lowest (kcal/mol)
1	C1-C2-C3-C4 -96°; C6-C7-N8-C9 -179°; C7-N8-C9-O10 -1°; N8-C9-C11-C12 -30°; C9-C11-C12-C13 -147°; hydrogen bond N8-H···O14 1.91 Å	0.00
2	C1-C2-C3-C4 91°; C6-C7-N8-C9 -176°; C7-N8-C9-O10 0°; N8-C9-C11-C12 -24°; C9-C11-C12-C13 -157°; hydrogen bond N8-H···O14 1.89 Å	0.02
3	C1-C2-C3-C4 -95°; C6-C7-N8-C9 -176°; C7-N8-C9-O10 -1°; N8-C9-C11-C12 -38°; C9-C11-C12-C13 -136°; hydrogen bond N8-H···O14 1.95 Å	0.04
4	C1-C2-C3-C4 93°; C6-C7-N8-C9 -5°; C7-N8-C9-O10 1°; N8-C9-C11-C12 34°; C9-C11-C12-C13 144°; hydrogen bond N8-H···O14 1.92 Å	0.14
5	C1-C2-C3-C4 -90°; C6-C7-N8-C9 1°; C7-N8-C9-O10 0°; N8-C9-C11-C12 -6°; C9-C11-C12-C13 -175°; hydrogen bond N8-H···O14 1.86 Å	0.34

C[S@](=O)/C=C\c1ccco1

conformer	shape	energy above the lowest (kcal/mol)
1	C1-S2-C4-C5 -85°; C4-C5-C6-C7 -176°	0.00
2	C1-S2-C4-C5 -90°; C4-C5-C6-C7 3°	0.61
3	C1-S2-C4-C5 -170°; C4-C5-C6-C7 -22°	0.96
4	C1-S2-C4-C5 88°; C4-C5-C6-C7 161°	4.41

O=C(N[C@]12CCNC[C@H]1COC2)c1ccccc1

conformer	shape	energy above the lowest (kcal/mol)
1	O1-C2-N3-C4 -5°; C2-N3-C4-C5 -67°; O1-C2-C13-C14 -155°; N3 on C4 axial; C12 on C4 equatorial; C10 on C9 axial	0.00
2	O1-C2-N3-C4 -5°; C2-N3-C4-C5 -60°; O1-C2-C13-C14 25°; N3 on C4 equatorial; C12 on C4 axial; C10 on C9 equatorial	0.56
3	O1-C2-N3-C4 1°; C2-N3-C4-C5 -64°; O1-C2-C13-C14 153°; N3 on C4 equatorial; C12 on C4 axial; C10 on C9 equatorial	0.70
4	O1-C2-N3-C4 3°; C2-N3-C4-C5 -64°; O1-C2-C13-C14 -24°; N3 on C4 equatorial; C12 on C4 axial; C10 on C9 equatorial	1.48